**Calculated bond dissociation enthalpies (gas phase, 298.15 K, ±2 kJ/mol)**

C=C(C)COC(=O)C=CP(C)C:

{"bond": "C-C", "radicals_formed": "C=[C]COC(=O)C=CP(C)C + [CH3]", "bond_dissociation_enthalpy_kj_per_mol": 425}
{"bond": "C-C", "radicals_formed": "C=[C]C + [CH2]OC(=O)C=CP(C)C", "bond_dissociation_enthalpy_kj_per_mol": 403}
{"bond": "C-O", "radicals_formed": "[CH2]C(=C)C + CP(C)C=CC([O])=O", "bond_dissociation_enthalpy_kj_per_mol": 313}
{"bond": "C-O", "radicals_formed": "C=C(C)C[O] + CP(C)C=C[C]=O", "bond_dissociation_enthalpy_kj_per_mol": 413}
{"bond": "C-C", "radicals_formed": "C=C(C)CO[C]=O + [CH]=CP(C)C", "bond_dissociation_enthalpy_kj_per_mol": 433}
{"bond": "C-P", "radicals_formed": "[CH]=CC(=O)OCC(=C)C + C[P]C", "bond_dissociation_enthalpy_kj_per_mol": 358}
{"bond": "C-P", "radicals_formed": "C=C(C)COC(=O)C=C[P]C + [CH3]", "bond_dissociation_enthalpy_kj_per_mol": 288}
{"bond": "C-H", "radicals_formed": "[CH]=C(C)COC(=O)C=CP(C)C + [H]", "bond_dissociation_enthalpy_kj_per_mol": 472}
{"bond": "C-H", "radicals_formed": "[CH2]C(=C)COC(=O)C=CP(C)C + [H]", "bond_dissociation_enthalpy_kj_per_mol": 374}
{"bond": "C-H", "radicals_formed": "C=C(C)[CH]OC(=O)C=CP(C)C + [H]", "bond_dissociation_enthalpy_kj_per_mol": 351}
{"bond": "C-H", "radicals_formed": "C=C(C)COC(=O)[C]=CP(C)C + [H]", "bond_dissociation_enthalpy_kj_per_mol": 461}
{"bond": "C-H", "radicals_formed": "C=C(C)COC(=O)C=[C]P(C)C + [H]", "bond_dissociation_enthalpy_kj_per_mol": 432}
{"bond": "C-H", "radicals_formed": "[CH2]P(C)C=CC(=O)OCC(=C)C + [H]", "bond_dissociation_enthalpy_kj_per_mol": 410}

CC(=O)OCNC(=O)c1cccc(N)c1:

{"bond": "C-C", "radicals_formed": "[CH3] + Nc1cccc(C(=O)NCO[C]=O)c1", "bond_dissociation_enthalpy_kj_per_mol": 397}
{"bond": "C-O", "radicals_formed": "C[C]=O + Nc1cccc(C(=O)NC[O])c1", "bond_dissociation_enthalpy_kj_per_mol": 423}
{"bond": "C-O", "radicals_formed": "CC([O])=O + [CH2]NC(=O)c1cccc(N)c1", "bond_dissociation_enthalpy_kj_per_mol": 359}
{"bond": "C-N", "radicals_formed": "[CH2]OC(C)=O + [NH]C(=O)c1cccc(N)c1", "bond_dissociation_enthalpy_kj_per_mol": 410}
{"bond": "C-N", "radicals_formed": "CC(=O)OC[NH] + Nc1cccc([C]=O)c1", "bond_dissociation_enthalpy_kj_per_mol": 412}
{"bond": "C-C", "radicals_formed": "CC(=O)OCN[C]=O + Nc1c[c]ccc1", "bond_dissociation_enthalpy_kj_per_mol": 428}
{"bond": "C-N", "radicals_formed": "CC(=O)OCNC(=O)c1c[c]ccc1 + [NH2]", "bond_dissociation_enthalpy_kj_per_mol": 439}
{"bond": "C-H", "radicals_formed": "[CH2]C(=O)OCNC(=O)c1cccc(N)c1 + [H]", "bond_dissociation_enthalpy_kj_per_mol": 412}
{"bond": "C-H", "radicals_formed": "CC(=O)O[CH]NC(=O)c1cccc(N)c1 + [H]", "bond_dissociation_enthalpy_kj_per_mol": 411}
{"bond": "N-H", "radicals_formed": "CC(=O)OC[N]C(=O)c1cccc(N)c1 + [H]", "bond_dissociation_enthalpy_kj_per_mol": 462}
{"bond": "C-H", "radicals_formed": "CC(=O)OCNC(=O)c1[c]ccc(N)c1 + [H]", "bond_dissociation_enthalpy_kj_per_mol": 469}
{"bond": "C-H", "radicals_formed": "CC(=O)OCNC(=O)c1c[c]cc(N)c1 + [H]", "bond_dissociation_enthalpy_kj_per_mol": 472}
{"bond": "C-H", "radicals_formed": "CC(=O)OCNC(=O)c1cc[c]c(N)c1 + [H]", "bond_dissociation_enthalpy_kj_per_mol": 474}
{"bond": "N-H", "radicals_formed": "CC(=O)OCNC(=O)c1cccc([NH])c1 + [H]", "bond_dissociation_enthalpy_kj_per_mol": 386}
{"bond": "C-H", "radicals_formed": "CC(=O)OCNC(=O)c1[c]c(N)ccc1 + [H]", "bond_dissociation_enthalpy_kj_per_mol": 469}